Conformers, calculated (isolated molecules, atoms numbered as in the SMILES, hydrogens last, ±0.004 eV)

C[S@@](=O)CC(=O)OC(=O)CCCO:

conformer: shape, relative energy (eV)
1: C1-S2-C4-C5 -176°; S2-C4-C5-O6 -88°; C4-C5-O7-C8 -171°; C5-O7-C8-O9 -134°; O7-C8-C10-C11 42°; hydrogen bond O13-H···O3 1.97 Å, 0.000
2: C1-S2-C4-C5 -49°; S2-C4-C5-O6 98°; C4-C5-O7-C8 116°; C5-O7-C8-O9 -2°; O7-C8-C10-C11 108°; hydrogen bond O13-H···O3 1.86 Å, 0.007
3: C1-S2-C4-C5 -178°; S2-C4-C5-O6 -84°; C4-C5-O7-C8 51°; C5-O7-C8-O9 18°; O7-C8-C10-C11 66°; hydrogen bond O13-H···O3 1.99 Å, 0.030
4: C1-S2-C4-C5 -71°; S2-C4-C5-O6 77°; C4-C5-O7-C8 -177°; C5-O7-C8-O9 50°; O7-C8-C10-C11 41°; hydrogen bond O13-H···O3 1.97 Å, 0.043
5: C1-S2-C4-C5 -48°; S2-C4-C5-O6 112°; C4-C5-O7-C8 -38°; C5-O7-C8-O9 -22°; O7-C8-C10-C11 167°, 0.064

C[S@@](=O)CC(=O)OC(=O)COC(F)(F)F:

1: C1-S2-C4-C5 -56°; S2-C4-C5-O6 93°; C4-C5-O7-C8 173°; C5-O7-C8-O9 132°; O7-C8-C10-O11 -24°, 0.000
2: C1-S2-C4-C5 177°; S2-C4-C5-O6 -123°; C4-C5-O7-C8 49°; C5-O7-C8-O9 19°; O7-C8-C10-O11 -12°, 0.032
3: C1-S2-C4-C5 -153°; S2-C4-C5-O6 121°; C4-C5-O7-C8 157°; C5-O7-C8-O9 145°; O7-C8-C10-O11 -161°, 0.049
4: C1-S2-C4-C5 69°; S2-C4-C5-O6 1°; C4-C5-O7-C8 -165°; C5-O7-C8-O9 -131°; O7-C8-C10-O11 20°, 0.069
5: C1-S2-C4-C5 179°; S2-C4-C5-O6 131°; C4-C5-O7-C8 -41°; C5-O7-C8-O9 -13°; O7-C8-C10-O11 178°, 0.071

C[S@@](=O)CC(=O)OC(=O)C[N+](=O)[O-]:

1: C1-S2-C4-C5 -52°; S2-C4-C5-O6 110°; C4-C5-O7-C8 -35°; C5-O7-C8-O9 -25°; O7-C8-C10-N11 164°, 0.000
2: C1-S2-C4-C5 -44°; S2-C4-C5-O6 117°; C4-C5-O7-C8 -40°; C5-O7-C8-O9 -23°; O7-C8-C10-N11 20°, 0.012
3: C1-S2-C4-C5 -175°; S2-C4-C5-O6 -114°; C4-C5-O7-C8 38°; C5-O7-C8-O9 24°; O7-C8-C10-N11 -166°, 0.053
4: C1-S2-C4-C5 -77°; S2-C4-C5-O6 82°; C4-C5-O7-C8 160°; C5-O7-C8-O9 133°; O7-C8-C10-N11 -167°, 0.061
5: C1-S2-C4-C5 -91°; S2-C4-C5-O6 -106°; C4-C5-O7-C8 -157°; C5-O7-C8-O9 -151°; O7-C8-C10-N11 154°, 0.080